Computed acidities (gas phase, 298.15 K, from a machine-learned potential, ±3 kJ/mol):

**O=CC(=O)c1nnn[nH]1**

ion formed,atom,deprotonation enthalpy (kJ/mol)
O=CC(=O)c1nnn[n-]1,N,1316

**O=CC(Cl)C(c1[nH]cc2ccccc12)C1CCCCC1**

ion formed,atom,deprotonation enthalpy (kJ/mol)
O=C[C-](Cl)C(c1[nH]cc2ccccc12)C1CCCCC1,C,1394
O=CC(Cl)C(c1[n-]cc2ccccc12)C1CCCCC1,N,1412

**O=CC(O)c1cc(NC(=O)C2CC2)c(Cl)[nH]1**

ion formed,atom,deprotonation enthalpy (kJ/mol)
O=CC(O)c1cc(NC(=O)C2CC2)c(Cl)[n-]1,N,1381
O=C[C-](O)c1cc(NC(=O)C2CC2)c(Cl)[nH]1,C,1440
O=CC([O-])c1cc(NC(=O)C2CC2)c(Cl)[nH]1,O,1445
O=CC(O)c1cc([N-]C(=O)C2CC2)c(Cl)[nH]1,N,1446
O=CC(O)c1cc(NC(=O)[C-]2CC2)c(Cl)[nH]1,C,1583

**O=CC(OCCF)C(=O)c1cnnnc1**

ion formed,atom,deprotonation enthalpy (kJ/mol)
O=C[C-](OCCF)C(=O)c1cnnnc1,C,1318